Proton affinities, calculated (gas phase, 298.15 K, machine-learned potential, ±1.9 kJ/mol):

**O=C(O)CC(Cl)CO**

| ion formed | atom | proton affinity (kJ/mol) |
| --- | --- | --- |
| OCC(Cl)CC(O)=[OH+] | O | 859 |

**OCC(Cl)B(O)O**

| ion formed | atom | proton affinity (kJ/mol) |
| --- | --- | --- |
| OB(O)C(Cl)C[OH2+] | O | 812 |
| OCC(Cl)B(O)[OH2+] | O | 761 |